Proton affinities (computed, gas phase, 298.15 K, from a machine-learned potential, ±0.5 kcal/mol)

NCCS(=O)(=O)NCCl:

ion formed	atom	proton affinity (kcal/mol)
[NH3+]CCS(=O)(=O)NCCl	N	216.4

c1cnc2ccoc2c1:

ion formed	atom	proton affinity (kcal/mol)
c1c[nH+]c2ccoc2c1	N	224.2

Nc1nc(C2CC2)cs1:

ion formed	atom	proton affinity (kcal/mol)
Nc1[nH+]c(C2CC2)cs1	N	227.6
[NH3+]c1nc(C2CC2)cs1	N	202.6

CC(=O)C(N)C(=O)NCN(C)C:

ion formed	atom	proton affinity (kcal/mol)
CC(=O)C(N)C(=O)NC[NH+](C)C	N	233.3
CC(=O)C([NH3+])C(=O)NCN(C)C	N	222.9
CC(=O)C(N)C(=[OH+])NCN(C)C	O	217.9